## Isomers, computed (gas phase, 298.15 K)

### C3HClN2O2S (±0.4 kcal/mol)

isomer: relative enthalpy (kcal/mol)
- O=[N+]([O-])c1csc(Cl)n1: 0.0
- O=[N+]([O-])c1nc(Cl)cs1: 1.8

### C9H11F3 (±0.2 kcal/mol)

- C=C(C)/C=C/[C@@H]1C[C@H]1C(F)(F)F: 0.0
- C=C(C)/C=C/[C@@H]1C[C@@H]1C(F)(F)F: 0.8
- C=C(C)/C=C\[C@@H]1C[C@H]1C(F)(F)F: 2.9
- C=C(C)/C=C\[C@@H]1C[C@@H]1C(F)(F)F: 4.3

### C12H17NOS2 (±0.7 kcal/mol)

- CS[C@@H](CS)C(=O)NCCc1ccccc1: 0.0
- c1nc2c(s1)CC[C@@H]2OC[C@H]1CCCSC1: 21.7
- c1csc(CO[C@@]23CCSC[C@H]2CCN3)c1: 22.3
- c1c(SC[C@@H]2CCCCN2)sc2c1OCC2: 33.8
- c1csc(CCC[C@@H]2O[C@H]3CC[C@H]3CS2)n1: 35.2

### C13H16N8O (±0.3 kcal/mol)

- O/N=C/N(C[C@@H]1CCCc2nncnc2N1)c1ncccn1: 0.0
- O/N=C\N(C[C@@H]1CCCc2nncnc2N1)c1ncccn1: 2.6

### C7H10O3 (±0.2 kcal/mol)

- O=C[C@@H]1C[C@H](O)CCC1=O: 0.0
- O=C[C@@H]1C[C@@H](O)CCC1=O: 0.7

### C12H23BN2O3S (±0.3 kcal/mol)

- CC(C)NN[C@@H]1[C@@H](B(O)O)SCO[C@@H]1/C=C/C1CC1: 0.0
- CC(C)NN[C@@H]1[C@@H](/C=C\C2CC2)OCS[C@H]1B(O)O: 0.2
- CC(C)NN[C@@H]1[C@H](/C=C/C2CC2)OCS[C@@H]1B(O)O: 3.0

### C12H17N3O3S2 (±0.9 kcal/mol)

- COC(=O)[C@@]12S[C@](N)(Cc3ccc[nH]3)O[C@@H]1SC[C@H]2N: 0.0
- CS(=O)(=O)c1sncc1C(=O)N[C@@H]1CC[C@@H]2NCC[C@@H]21: 9.3
- C=CN(C(=O)Nc1cc(S(C)(=O)=O)sn1)C1CCCC1: 19.1
- CC(=O)[C@@]1(S(=O)(=O)c2nc[nH]n2)SC[C@H]2CCCC[C@@H]21: 19.3
- CN[C@@H]1c2csnc2C[C@@H](C[C@H](O)C#N)[C@H]1S(C)(=O)=O: 23.5
- O=C(OCCO[C@@H]1CC[C@H]2CCS[C@H]2C1)c1nnsn1: 25.6
- CS(=O)(=O)[C@@H]1CC[C@@H](Oc2cnncn2)[C@@H]2CCS[C@H]21: 29.8
- C=C([C@@H]1Cc2c(N)nsc21)[C@H](C)S(=O)(=O)CNC(C)=O: 37.5
- COC(=O)[C@@H]1C[C@@H](Sc2nnsn2)CO[C@H]2C[C@H](C)[C@H]21: 41.1
- N#Cc1snnc1CCCCS(=O)(=O)[C@@H]1CCCOC1: 43.7
- O=S(=O)(c1cncn1/C=N/O)[C@@]12CCCC[C@@H]1SCC2: 49.2
- CN(C(=O)n1ccc([N+](=O)[O-])c1)C1CSCCCSC1: 73.7

### C11H11N7O6 (±0.3 kcal/mol)

- COC(=O)n1ncc(/N=C/c2c(/C(=N\O)OC)cnn2C(=O)O)n1: 0.0
- COC(=O)n1ncc(/N=C\c2c(/C(=N\O)OC)cnn2C(=O)O)n1: 1.2
- COC(=O)n1ncc(/N=C/c2c(/C(=N/O)OC)cnn2C(=O)O)n1: 2.6
- COC(=O)n1ncc(/N=C\c2c(/C(=N/O)OC)cnn2C(=O)O)n1: 4.5